Conformers of CCC[C@@H](F)C(C)(C)C, computed (gas phase, atoms numbered as in the SMILES, hydrogens last, ±0.004 eV)

{"conformer": "1", "shape": "C1-C2-C3-C4 180°; C2-C3-C4-F5 60°; C3-C4-C6-C7 -59°", "delta_e_ev": 0.000}
{"conformer": "2", "shape": "C1-C2-C3-C4 65°; C2-C3-C4-F5 57°; C3-C4-C6-C7 -179°", "delta_e_ev": 0.022}
{"conformer": "3", "shape": "C1-C2-C3-C4 -69°; C2-C3-C4-F5 73°; C3-C4-C6-C7 66°", "delta_e_ev": 0.058}
{"conformer": "4", "shape": "C1-C2-C3-C4 -179°; C2-C3-C4-F5 139°; C3-C4-C6-C7 -65°", "delta_e_ev": 0.089}
{"conformer": "5", "shape": "C1-C2-C3-C4 -179°; C2-C3-C4-F5 -36°; C3-C4-C6-C7 -176°", "delta_e_ev": 0.134}